Bond dissociation enthalpy by substituent, computed (isolated molecules, 298.15 K, machine-learned potential, ±2 kJ/mol)

| substituent | molecule | product | bond dissociation enthalpy (kJ/mol) |
| --- | --- | --- | --- |
| acetyl | CC(=O)CC(N)CN | CC(=O)[CH]C(N)CN + [H] | 388.1 |
| bromo | NCC(N)CBr | NCC(N)[CH]Br + [H] | 416.8 |
| aminomethyl | NCCC(N)CN | NC[CH]C(N)CN + [H] | 417.5 |
| fluoro | NCC(N)CF | NCC(N)[CH]F + [H] | 420.9 |
| methoxycarbonyl | COC(=O)CC(N)CN | COC(=O)[CH]C(N)CN + [H] | 399.4 |

| substituent | molecule | product | bond dissociation enthalpy (kJ/mol) |
| --- | --- | --- | --- |
| 4-methylphenyl | Cc1ccc(C2C=C2c2ccc(C#N)cc2)cc1 | Cc1ccc(C2[C]=C2c2ccc(C#N)cc2)cc1 + [H] | 443.9 |
| allyl | C=CCC1C=C1c1ccc(C#N)cc1 | C=CCC1[C]=C1c1ccc(C#N)cc1 + [H] | 453.7 |
| 4-chlorophenyl | N#Cc1ccc(C2=CC2c2ccc(Cl)cc2)cc1 | N#Cc1ccc(C2=[C]C2c2ccc(Cl)cc2)cc1 + [H] | 446.3 |
| methyl | CC1C=C1c1ccc(C#N)cc1 | CC1[C]=C1c1ccc(C#N)cc1 + [H] | 452.7 |
| H | N#Cc1ccc(C2=CC2)cc1 | N#Cc1ccc(C2=[C]C2)cc1 + [H] | 459.7 |

| substituent | molecule | product | bond dissociation enthalpy (kJ/mol) |
| --- | --- | --- | --- |
| dimethylamino | COC(O)(CN)CN(C)C | [CH3] + CN(C)CC([O])(O)CN | 344.8 |
| ethynyl | C#CCC(O)(CN)OC | C#CCC([O])(O)CN + [CH3] | 347.1 |
| silyl | COC(O)(CN)C[SiH3] | [CH3] + NCC([O])(O)C[SiH3] | 359.5 |
| ethyl | CCCC(O)(CN)OC | CCCC([O])(O)CN + [CH3] | 355.0 |
| carbamoyl | COC(O)(CN)CC(N)=O | [CH3] + NCC([O])(O)CC(N)=O | 358.3 |